Reaction thermochemistry (computed, gas phase, 298.15 K, machine-learned potential, ±0.6 kcal/mol):

{"reaction": "NS(=O)(=O)CCCl + C ⇌ CCCl + CS(N)(=O)=O", "delta_h_kcal_per_mol": 1.0, "gibbs_energy_of_reaction_kcal_per_mol": -0.9}
{"reaction": "CCOC(=O)NCOC + C ⇌ CC + COCNC(=O)OC", "delta_h_kcal_per_mol": 5.7, "gibbs_energy_of_reaction_kcal_per_mol": 4.5}
{"reaction": "CCOc1cnn[nH]1 + ClCl ⇌ CCOc1[nH]nnc1Cl + Cl", "delta_h_kcal_per_mol": -24.2, "gibbs_energy_of_reaction_kcal_per_mol": -23.3}